**Conformers (computed, isolated molecules, atoms numbered as in the SMILES, hydrogens last, machine-learned potential, ±0.004 eV)**

**C=CC[C@H](C=O)c1ccc(C(F)(F)F)cc1**

conformer: shape | relative energy (eV)
1: C1-C2-C3-C4 116°; C2-C3-C4-C5 -176°; C3-C4-C5-O6 -6°; C3-C4-C7-C8 -113°; C9-C10-C11-F12 152° | 0.000
2: C1-C2-C3-C4 -115°; C2-C3-C4-C5 -174°; C3-C4-C5-O6 -4°; C3-C4-C7-C8 68°; C9-C10-C11-F12 -129° | 0.005
3: C1-C2-C3-C4 -116°; C2-C3-C4-C5 -67°; C3-C4-C5-O6 -11°; C3-C4-C7-C8 -112°; C9-C10-C11-F12 -89° | 0.007
4: C1-C2-C3-C4 109°; C2-C3-C4-C5 -73°; C3-C4-C5-O6 -20°; C3-C4-C7-C8 65°; C9-C10-C11-F12 -151° | 0.032
5: C1-C2-C3-C4 4°; C2-C3-C4-C5 -170°; C3-C4-C5-O6 -4°; C3-C4-C7-C8 51°; C9-C10-C11-F12 -30° | 0.046

**C=CC[C@H](F)C=O**

1: C1-C2-C3-C4 114°; C2-C3-C4-F5 58°; C3-C4-C6-O7 -61° | 0.000
2: C1-C2-C3-C4 -119°; C2-C3-C4-F5 -64°; C3-C4-C6-O7 -57° | 0.003
3: C1-C2-C3-C4 -115°; C2-C3-C4-F5 62°; C3-C4-C6-O7 -50° | 0.023
4: C1-C2-C3-C4 5°; C2-C3-C4-F5 -69°; C3-C4-C6-O7 -51° | 0.030
5: C1-C2-C3-C4 120°; C2-C3-C4-F5 -173°; C3-C4-C6-O7 -81° | 0.033